Conformers of CS(=O)(=O)[C@H]1CCCN[C@@H]2SCCC[C@H]12, computed (isolated molecules, atoms numbered as in the SMILES, hydrogens last, machine-learned potential, ±0.1 kcal/mol)

conformer: shape | energy above the lowest (kcal/mol)
- 1: C1-S2-C5-C6 -60°; N9 on C10 axial; C5 on C15 equatorial | 0.00
- 2: C1-S2-C5-C6 -60°; N9 on C10 equatorial; C5 on C15 axial | 0.44
- 3: C1-S2-C5-C6 66°; N9 on C10 axial; C5 on C15 equatorial | 0.78
- 4: C1-S2-C5-C6 -62° | 1.15
- 5: C1-S2-C5-C6 176°; N9 on C10 axial; C5 on C15 equatorial | 1.33